Bond strengths, computed (gas phase, 298.15 K, ±0.03 eV):

C=CC1CCC(Cc2ccccc2)CC1:

bond: radicals formed | bond dissociation enthalpy (eV)
C-C: [CH]=C + [CH]1CCC(Cc2ccccc2)CC1 | 4.336
C-C: C=CC1CC[CH]CC1 + [CH2]c1ccccc1 | 3.362
C-C: [CH2]C1CCC(C=C)CC1 + [c]1ccccc1 | 4.483
C-H: [CH]=CC1CCC(Cc2ccccc2)CC1 + [H] | 4.813
C-H: C=[C]C1CCC(Cc2ccccc2)CC1 + [H] | 4.675
C-H: C=C[C]1CCC(Cc2ccccc2)CC1 + [H] | 3.634
C-H: C=CC1[CH]CC(Cc2ccccc2)CC1 + [H] | 4.308
C-H: C=CC1C[CH]C(Cc2ccccc2)CC1 + [H] | 4.301
C-H: C=CC1CC[C](Cc2ccccc2)CC1 + [H] | 4.238
C-H: C=CC1CCC([CH]c2ccccc2)CC1 + [H] | 3.835
C-H: C=CC1CCC(Cc2[c]cccc2)CC1 + [H] | 4.879
C-H: C=CC1CCC(Cc2c[c]ccc2)CC1 + [H] | 4.875
C-H: C=CC1CCC(Cc2cc[c]cc2)CC1 + [H] | 4.894

C#Cc1cccc(C(=O)NCC(C)C)c1:

C-C: [C]#C + CC(C)CNC(=O)c1c[c]ccc1 | 6.058
C-C: C#Cc1c[c]ccc1 + CC(C)CN[C]=O | 4.390
C-N: C#Cc1cccc([C]=O)c1 + CC(C)C[NH] | 4.201
C-N: C#Cc1cccc(C([NH])=O)c1 + [CH2]C(C)C | 4.151
C-C: C#Cc1cccc(C(=O)N[CH2])c1 + C[CH]C | 3.557
C-C: C#Cc1cccc(C(=O)NC[CH]C)c1 + [CH3] | 3.869
C-H: [C]#Cc1cccc(C(=O)NCC(C)C)c1 + [H] | 5.680
C-H: C#Cc1[c]ccc(C(=O)NCC(C)C)c1 + [H] | 4.950
C-H: C#Cc1c[c]cc(C(=O)NCC(C)C)c1 + [H] | 4.900
C-H: C#Cc1cc[c]c(C(=O)NCC(C)C)c1 + [H] | 4.824
N-H: C#Cc1cccc(C(=O)[N]CC(C)C)c1 + [H] | 4.616
C-H: C#Cc1cccc(C(=O)N[CH]C(C)C)c1 + [H] | 4.052
C-H: C#Cc1cccc(C(=O)NC[C](C)C)c1 + [H] | 4.228
C-H: C#Cc1cccc(C(=O)NCC([CH2])C)c1 + [H] | 4.423
C-H: C#Cc1[c]c(C(=O)NCC(C)C)ccc1 + [H] | 4.848